# Computed reaction enthalpies from bond strengths (gas phase, 298.15 K, bond dissociation enthalpies in kJ/mol, machine-learned potential, ±2 kJ/mol)

C=COCC(=C)CCl + water, O -> vinyl alcohol, C=CO + C=C(CO)CCl: ΔH 20.1 kJ/mol
  broken: C-O in C=COCC(=C)CCl 421.9, O-H in water, O 496.4
  formed: C-O in vinyl alcohol, C=CO 458.8, O-H in C=C(CO)CCl 439.4

C=COCC(=C)CN + bromine, BrBr -> C=COCBr + C=C(Br)CN: ΔH -22.1 kJ/mol
  broken: C-C in C=COCC(=C)CN 405.1, Br-Br in bromine, BrBr 192.5
  formed: C-Br in C=COCBr 286.7, C-Br in C=C(Br)CN 333.0